# Conformers, computed (gas phase, atoms numbered as in the SMILES, hydrogens last, ±0.1 kcal/mol)

## CS[C@]1(NC(=O)c2cnn[nH]2)[C@@H](/C=C\CO)CCC[C@H]1C

conformer	shape	energy above the lowest (kcal/mol)
1	C1-S2-C3-N4 45°; S2-C3-N4-C5 63°; C3-N4-C5-O6 -1°; N4-C5-C7-C8 1°; C3-C12-C13-C14 -104°; S2 on C3 axial; N4 on C3 equatorial; C13 on C12 axial; C21 on C20 axial	0.00
2	C1-S2-C3-N4 -25°; S2-C3-N4-C5 -51°; C3-N4-C5-O6 0°; N4-C5-C7-C8 3°; C3-C12-C13-C14 -106°; S2 on C3 equatorial; N4 on C3 axial; C13 on C12 equatorial; C21 on C20 equatorial	0.15
3	C1-S2-C3-N4 -164°; S2-C3-N4-C5 -154°; C3-N4-C5-O6 6°; N4-C5-C7-C8 -2°; C3-C12-C13-C14 -106°; S2 on C3 equatorial; N4 on C3 axial; C13 on C12 equatorial; C21 on C20 equatorial	1.04
4	C1-S2-C3-N4 -52°; S2-C3-N4-C5 -63°; C3-N4-C5-O6 -6°; N4-C5-C7-C8 2°; C3-C12-C13-C14 -122°; S2 on C3 axial; N4 on C3 equatorial; C13 on C12 axial; C21 on C20 axial	1.11
5	C1-S2-C3-N4 35°; S2-C3-N4-C5 39°; C3-N4-C5-O6 5°; N4-C5-C7-C8 0°; C3-C12-C13-C14 -105°; S2 on C3 equatorial; N4 on C3 axial; C13 on C12 equatorial; C21 on C20 equatorial	1.65

## CS[C@]1(NC(=O)c2cnn[nH]2)[C@@H](C)CCC[C@@H]1/C=C/CO

conformer	shape	energy above the lowest (kcal/mol)
1	C1-S2-C3-N4 -21°; S2-C3-N4-C5 -66°; C3-N4-C5-O6 -7°; N4-C5-C7-C8 -1°; C16-C17-C18-C19 130°; S2 on C3 axial; N4 on C3 equatorial; C13 on C12 axial; C18 on C17 equatorial	0.00
2	C1-S2-C3-N4 77°; S2-C3-N4-C5 152°; C3-N4-C5-O6 15°; N4-C5-C7-C8 2°; C16-C17-C18-C19 123°; S2 on C3 axial; N4 on C3 equatorial; C13 on C12 axial; C18 on C17 equatorial	2.44
3	C1-S2-C3-N4 79°; S2-C3-N4-C5 152°; C3-N4-C5-O6 10°; N4-C5-C7-C8 2°; C16-C17-C18-C19 -4°; S2 on C3 axial; N4 on C3 equatorial; C13 on C12 axial; C18 on C17 equatorial	4.75
4	C1-S2-C3-N4 -24°; S2-C3-N4-C5 -61°; C3-N4-C5-O6 -12°; N4-C5-C7-C8 -7°; C16-C17-C18-C19 131°	4.92
5	C1-S2-C3-N4 74°; S2-C3-N4-C5 169°; C3-N4-C5-O6 20°; N4-C5-C7-C8 13°; C16-C17-C18-C19 137°	5.51

## CS[C@]1(N[C@H](B(O)OC(=O)O)n2ncnn2)CN[C@]1(S)CN

conformer	shape	energy above the lowest (kcal/mol)
1	C1-S2-C3-N4 -81°; S2-C3-N4-C5 -42°; C3-N4-C5-B6 60°; N4-C5-B6-O7 63°; C5-B6-O7-H28 174°; hydrogen bond O7-H···O10 1.92 Å	0.00
2	C1-S2-C3-N4 -61°; S2-C3-N4-C5 -52°; C3-N4-C5-B6 41°; N4-C5-B6-O7 -118°; C5-B6-O7-H28 10°; hydrogen bond O7-H···N16 1.94 Å	1.86
3	C1-S2-C3-N4 90°; S2-C3-N4-C5 40°; C3-N4-C5-B6 -82°; N4-C5-B6-O7 -32°; C5-B6-O7-H28 -173°	2.34
4	C1-S2-C3-N4 -82°; S2-C3-N4-C5 55°; C3-N4-C5-B6 -156°; N4-C5-B6-O7 16°; C5-B6-O7-H28 -1°; hydrogen bond O7-H···N4 2.15 Å	3.97
5	C1-S2-C3-N4 -60°; S2-C3-N4-C5 -46°; C3-N4-C5-B6 -145°; N4-C5-B6-O7 15°; C5-B6-O7-H28 -4°; hydrogen bond O7-H···N4 2.12 Å; hydrogen bond O11-H···O7 1.80 Å	7.29

## CS[C@]1(N[C@H](B(O)OC(=O)O)n2ncnn2)CN[C@@]1(S)CN

conformer	shape	energy above the lowest (kcal/mol)
1	C1-S2-C3-N4 -59°; S2-C3-N4-C5 -59°; C3-N4-C5-B6 -104°; N4-C5-B6-O7 -3°; C5-B6-O7-H28 -180°; hydrogen bond O7-H···O10 1.88 Å	0.00
2	C1-S2-C3-N4 -47°; S2-C3-N4-C5 -79°; C3-N4-C5-B6 176°; N4-C5-B6-O7 160°; C5-B6-O7-H28 178°; hydrogen bond O7-H···O10 1.88 Å	1.50
3	C1-S2-C3-N4 75°; S2-C3-N4-C5 49°; C3-N4-C5-B6 -96°; N4-C5-B6-O7 -18°; C5-B6-O7-H28 -177°; hydrogen bond O7-H···O10 1.86 Å	4.69
4	C1-S2-C3-N4 -56°; S2-C3-N4-C5 -71°; C3-N4-C5-B6 -154°; N4-C5-B6-O7 73°; C5-B6-O7-H28 -179°; hydrogen bond O7-H···O10 1.89 Å	4.92
5	C1-S2-C3-N4 -59°; S2-C3-N4-C5 -71°; C3-N4-C5-B6 -172°; N4-C5-B6-O7 -84°; C5-B6-O7-H28 -9°; hydrogen bond O7-H···N16 2.03 Å	9.27

## CS[C@]1(N[C@@H](B(O)OC(=O)O)n2ncnn2)CN[C@]1(S)CN

conformer	shape	energy above the lowest (kcal/mol)
1	C1-S2-C3-N4 56°; S2-C3-N4-C5 74°; C3-N4-C5-B6 151°; N4-C5-B6-O7 -11°; C5-B6-O7-H28 -179°; hydrogen bond N4-H···O7 2.25 Å; hydrogen bond O7-H···O10 1.89 Å	0.00
2	C1-S2-C3-N4 56°; S2-C3-N4-C5 69°; C3-N4-C5-B6 -178°; N4-C5-B6-O7 4°; C5-B6-O7-H28 178°; hydrogen bond O7-H···O10 1.88 Å	2.16
3	C1-S2-C3-N4 60°; S2-C3-N4-C5 67°; C3-N4-C5-B6 111°; N4-C5-B6-O7 -149°; C5-B6-O7-H28 -180°; hydrogen bond O7-H···O10 1.91 Å	3.12

## CS[C@]1(NC(C)=O)[C@H](C(C)=O)OCCC[C@]1(C=O)CCO

conformer	shape	energy above the lowest (kcal/mol)
1	C1-S2-C3-N4 -52°; S2-C3-N4-C5 -161°; C3-N4-C5-C6 159°; C3-C8-C9-C10 -114°; C15-C16-C17-O18 -141°	0.00
2	C1-S2-C3-N4 -50°; S2-C3-N4-C5 -161°; C3-N4-C5-C6 159°; C3-C8-C9-C10 -114°; C15-C16-C17-O18 -141°	1.62
3	C1-S2-C3-N4 84°; S2-C3-N4-C5 -150°; C3-N4-C5-C6 167°; C3-C8-C9-C10 163°; C15-C16-C17-O18 -61°	2.53
4	C1-S2-C3-N4 152°; S2-C3-N4-C5 -153°; C3-N4-C5-C6 161°; C3-C8-C9-C10 -152°; C15-C16-C17-O18 -25°	4.02
5	C1-S2-C3-N4 -52°; S2-C3-N4-C5 -161°; C3-N4-C5-C6 160°; C3-C8-C9-C10 -112°; C15-C16-C17-O18 -139°	4.62